# Calculated electron affinities of radicals (isolated molecules, 298.15 K, from a machine-learned potential, ±0.5 kcal/mol)

radical: anion, electron affinity (kcal/mol)
- [CH2]C(=O)NCN=C=O: [CH2-]C(=O)NCN=C=O, 47.2
- CC(=O)[N]CN=C=O: CC(=O)[N-]CN=C=O, 73.9